# Bond lengths and angles (computed, isolated molecules, atoms numbered as in the SMILES, hydrogens last)

## O=C(O)C/C=C/[C@H]1C[C@@H]1c1ccncc1

| bond | length (Å) |
| --- | --- |
| O1=C2 | 1.202 |
| C2-O3 | 1.349 |
| C2-C4 | 1.507 |
| C4-C5 | 1.493 |
| C5=C6 | 1.333 |
| C6-C7 | 1.480 |
| C7-C8 | 1.492 |
| C8-C9 | 1.510 |
| C9-C10 | 1.477 |
| C10:C11 | 1.395 |
| C11:C12 | 1.387 |
| C12:N13 | 1.336 |
| N13:C14 | 1.335 |
| C14:C15 | 1.389 |
| C9-C7 | 1.521 |
| C15:C10 | 1.393 |

| angle | value (degrees) |
| --- | --- |
| O1-C2-O3 | 122.7 |
| O1-C2-C4 | 126.0 |
| O3-C2-C4 | 111.2 |
| C2-C4-C5 | 112.3 |
| C4-C5-C6 | 123.4 |
| C5-C6-C7 | 125.1 |
| C6-C7-C8 | 121.8 |
| C6-C7-C9 | 118.7 |
| C8-C7-C9 | 60.2 |
| C7-C8-C9 | 60.8 |
| C8-C9-C10 | 120.9 |
| C8-C9-C7 | 59.0 |
| C10-C9-C7 | 120.6 |
| C9-C10-C11 | 122.9 |

## O=C(O)C/C=C\[C@H]1C[C@@H]1c1ccncc1

| bond | length (Å) |
| --- | --- |
| O1=C2 | 1.202 |
| C2-O3 | 1.347 |
| C2-C4 | 1.513 |
| C4-C5 | 1.506 |
| C5=C6 | 1.336 |
| C6-C7 | 1.477 |
| C7-C8 | 1.496 |
| C8-C9 | 1.502 |
| C9-C10 | 1.477 |
| C10:C11 | 1.394 |
| C11:C12 | 1.389 |
| C12:N13 | 1.337 |
| N13:C14 | 1.336 |
| C14:C15 | 1.388 |
| C9-C7 | 1.530 |
| C15:C10 | 1.394 |

| angle | value (degrees) |
| --- | --- |
| O1-C2-O3 | 122.9 |
| O1-C2-C4 | 125.3 |
| O3-C2-C4 | 111.8 |
| C2-C4-C5 | 112.1 |
| C4-C5-C6 | 122.7 |
| C5-C6-C7 | 123.2 |
| C6-C7-C8 | 121.2 |
| C6-C7-C9 | 118.7 |
| C8-C7-C9 | 59.5 |
| C7-C8-C9 | 61.4 |
| C8-C9-C10 | 122.3 |
| C8-C9-C7 | 59.1 |
| C10-C9-C7 | 118.1 |
| C9-C10-C11 | 120.1 |